Acidities (calculated, gas phase, 298.15 K, ±2 kJ/mol)

Fc1ccc(Cc2ccccc2)[nH]1

ion formed	atom	deprotonation enthalpy (kJ/mol)
Fc1ccc(Cc2ccccc2)[n-]1	N	1441

CCC(NC(=O)c1ccccc1)C1CC1

ion formed	atom	deprotonation enthalpy (kJ/mol)
CCC([N-]C(=O)c1ccccc1)C1CC1	N	1466

CSC1CC(=O)N(c2ccccc2)C1

ion formed	atom	deprotonation enthalpy (kJ/mol)
CSC1[CH-]C(=O)N(c2ccccc2)C1	C	1489